Bond dissociation enthalpy by substituent, calculated (isolated molecules, 298.15 K, ±0.02 eV)

| substituent | molecule | product | bond dissociation enthalpy (eV) |
| --- | --- | --- | --- |
| aminomethyl | CC(CCCN)Cc1ccccc1 | C[CH]Cc1ccccc1 + [CH2]CCN | 3.813 |
| ethyl | CCCCC(C)Cc1ccccc1 | [CH2]CCC + C[CH]Cc1ccccc1 | 3.814 |
| formyl | CC(CCC=O)Cc1ccccc1 | C[CH]Cc1ccccc1 + [CH2]CC=O | 3.820 |
| amino | CC(CCN)Cc1ccccc1 | C[CH]Cc1ccccc1 + [CH2]CN | 3.831 |
| trifluoromethyl | CC(CCC(F)(F)F)Cc1ccccc1 | C[CH]Cc1ccccc1 + [CH2]CC(F)(F)F | 3.870 |